Enthalpies of isomers (computed, gas phase, 298.15 K, machine-learned potential, ±1 kJ/mol)

C8H18BNO3

| isomer | enthalpy above the lowest of these (kJ/mol) |
| --- | --- |
| CCO[C@@H]1C[C@H](B(O)O)CCCN1 | 0 |
| CCO[C@@H]1C[C@@H](B(O)O)CCCN1 | 13 |

C10H13N3OS

| isomer | enthalpy above the lowest of these (kJ/mol) |
| --- | --- |
| O=C[C@@H]1C[C@H]1NC[C@@H]1CCc2nsnc21 | 0 |
| O=C[C@@H]1C[C@@H]1NC[C@@H]1CCc2nsnc21 | 1 |
| O=C[C@@H]1C[C@H]1NC[C@H]1CCc2nsnc21 | 2 |
| O=C[C@@H]1C[C@@H]1NC[C@H]1CCc2nsnc21 | 0 |

C13H15NO4S

| isomer | enthalpy above the lowest of these (kJ/mol) |
| --- | --- |
| C=CC[C@@H]1SC[C@@H](C(=O)O)[C@@H]1C(=O)Oc1cc[nH]c1 | 2 |
| C=CC[C@@H]1SC[C@H](C(=O)O)[C@H]1C(=O)Oc1cc[nH]c1 | 0 |
| C=CC[C@@H]1SC[C@@H](C(=O)O)[C@H]1C(=O)Oc1cc[nH]c1 | 3 |
| C=CC[C@@H]1SC[C@H](C(=O)O)[C@@H]1C(=O)Oc1cc[nH]c1 | 9 |

C9H16O

| isomer | enthalpy above the lowest of these (kJ/mol) |
| --- | --- |
| CC[C@@H]1CC[C@@H](CC)C1=O | 0 |
| CC[C@@H]1CC[C@H](CC)C1=O | 5 |